# Conformers (computed, isolated molecules, atoms numbered as in the SMILES, hydrogens last, machine-learned potential, ±0.4 kJ/mol)

## C=CC[C@@H](N)[C@]1(Cl)C[C@@H](B(O)O)C[C@@]1(NC(F)(F)F)OCC

conformer  shape                                                                                                                        relative energy (kJ/mol)
1          C1-C2-C3-C4 109°; C2-C3-C4-N5 62°; C3-C4-N5-H29 46°; C3-C4-C6-Cl7 65°; C8-C9-B10-O11 150°; hydrogen bond N15-H···N5 1.89 Å   0.0
2          C1-C2-C3-C4 104°; C2-C3-C4-N5 60°; C3-C4-N5-H29 -68°; C3-C4-C6-Cl7 65°; C8-C9-B10-O11 -32°; hydrogen bond N15-H···N5 1.91 Å  12.8
3          C1-C2-C3-C4 110°; C2-C3-C4-N5 65°; C3-C4-N5-H29 -173°; C3-C4-C6-Cl7 -57°; C8-C9-B10-O11 -42°                                 20.5
4          C1-C2-C3-C4 -110°; C2-C3-C4-N5 62°; C3-C4-N5-H29 64°; C3-C4-C6-Cl7 -62°; C8-C9-B10-O11 -39°                                  22.7
5          C1-C2-C3-C4 124°; C2-C3-C4-N5 69°; C3-C4-N5-H29 71°; C3-C4-C6-Cl7 -61°; C8-C9-B10-O11 146°                                   23.8

## C=CC[C@@H](SC)[C@@H]1[C@@H](C(=O)OC)CNC[C@@H]1C

conformer  shape                                                                                                                                                  relative energy (kJ/mol)
1          C1-C2-C3-C4 121°; C2-C3-C4-S5 80°; C3-C4-S5-C6 -168°; C3-C4-C7-C8 54°; C7-C8-C9-O10 59°; C4 on C7 equatorial; C9 on C8 equatorial; C17 on C16 axial    0.0
2          C1-C2-C3-C4 120°; C2-C3-C4-S5 80°; C3-C4-S5-C6 -168°; C3-C4-C7-C8 54°; C7-C8-C9-O10 57°; C4 on C7 equatorial; C9 on C8 equatorial; C17 on C16 axial    0.9
3          C1-C2-C3-C4 -130°; C2-C3-C4-S5 64°; C3-C4-S5-C6 -172°; C3-C4-C7-C8 49°; C7-C8-C9-O10 45°; C4 on C7 equatorial; C9 on C8 equatorial; C17 on C16 axial   4.1
4          C1-C2-C3-C4 131°; C2-C3-C4-S5 134°; C3-C4-S5-C6 58°; C3-C4-C7-C8 -179°; C7-C8-C9-O10 54°; C4 on C7 equatorial; C9 on C8 equatorial; C17 on C16 axial   6.8
5          C1-C2-C3-C4 -117°; C2-C3-C4-S5 73°; C3-C4-S5-C6 -93°; C3-C4-C7-C8 53°; C7-C8-C9-O10 -111°; C4 on C7 equatorial; C9 on C8 equatorial; C17 on C16 axial  8.3

## C=CC[C@@H](SC)[C@@H]1[C@@H](C)CNC[C@H]1C(=O)OC

conformer  shape                                                                                                                                                            relative energy (kJ/mol)
1          C1-C2-C3-C4 120°; C2-C3-C4-S5 73°; C3-C4-S5-C6 -175°; C3-C4-C7-C8 71°; C12-C13-C14-O15 58°; C4 on C7 equatorial; C9 on C8 equatorial; C14 on C13 equatorial      0.0
2          C1-C2-C3-C4 117°; C2-C3-C4-S5 72°; C3-C4-S5-C6 -174°; C3-C4-C7-C8 69°; C12-C13-C14-O15 59°; C4 on C7 equatorial; C9 on C8 equatorial; C14 on C13 equatorial      1.1
3          C1-C2-C3-C4 129°; C2-C3-C4-S5 170°; C3-C4-S5-C6 179°; C3-C4-C7-C8 80°; C12-C13-C14-O15 54°; C4 on C7 equatorial; C9 on C8 equatorial; C14 on C13 equatorial      4.9
4          C1-C2-C3-C4 121°; C2-C3-C4-S5 167°; C3-C4-S5-C6 -162°; C3-C4-C7-C8 -90°; C12-C13-C14-O15 -115°; C4 on C7 equatorial; C9 on C8 equatorial; C14 on C13 equatorial  11.4
5          C1-C2-C3-C4 -123°; C2-C3-C4-S5 68°; C3-C4-S5-C6 -85°; C3-C4-C7-C8 79°; C12-C13-C14-O15 -116°; C4 on C7 equatorial; C9 on C8 equatorial; C14 on C13 equatorial    13.4

## C=CC[C@@H](SC)[C@@H]1[C@H](C)CNC[C@H]1C(=O)OC

conformer  shape                                                                                                                                                     relative energy (kJ/mol)
1          C1-C2-C3-C4 127°; C2-C3-C4-S5 172°; C3-C4-S5-C6 -82°; C3-C4-C7-C8 -49°; C12-C13-C14-O15 92°; C4 on C7 equatorial; C9 on C8 axial; C14 on C13 equatorial   0.0
2          C1-C2-C3-C4 114°; C2-C3-C4-S5 62°; C3-C4-S5-C6 -103°; C3-C4-C7-C8 -49°; C12-C13-C14-O15 89°; C4 on C7 equatorial; C9 on C8 axial; C14 on C13 equatorial   2.7
3          C1-C2-C3-C4 -111°; C2-C3-C4-S5 172°; C3-C4-S5-C6 -83°; C3-C4-C7-C8 -46°; C12-C13-C14-O15 94°; C4 on C7 equatorial; C9 on C8 axial; C14 on C13 equatorial  3.5
4          C1-C2-C3-C4 -16°; C2-C3-C4-S5 167°; C3-C4-S5-C6 -82°; C3-C4-C7-C8 -46°; C12-C13-C14-O15 94°; C4 on C7 equatorial; C9 on C8 axial; C14 on C13 equatorial   3.8
5          C1-C2-C3-C4 -136°; C2-C3-C4-S5 48°; C3-C4-S5-C6 55°; C3-C4-C7-C8 176°; C12-C13-C14-O15 76°; C4 on C7 equatorial; C9 on C8 axial; C14 on C13 equatorial    7.8

## C=CC[C@@H](c1nc[nH]n1)c1ccccc1C(=O)OC[N+](=O)[O-]

conformer  shape                                                                                           relative energy (kJ/mol)
1          C1-C2-C3-C4 117°; C2-C3-C4-C5 63°; C3-C4-C5-N6 52°; C3-C4-C10-C11 -11°; C14-C15-C16-O17 -45°    0.0
2          C1-C2-C3-C4 -117°; C2-C3-C4-C5 -72°; C3-C4-C5-N6 52°; C3-C4-C10-C11 -86°; C14-C15-C16-O17 148°  0.3
3          C1-C2-C3-C4 2°; C2-C3-C4-C5 72°; C3-C4-C5-N6 -158°; C3-C4-C10-C11 -29°; C14-C15-C16-O17 136°    1.8
4          C1-C2-C3-C4 -6°; C2-C3-C4-C5 173°; C3-C4-C5-N6 40°; C3-C4-C10-C11 -21°; C14-C15-C16-O17 134°    1.9
5          C1-C2-C3-C4 132°; C2-C3-C4-C5 174°; C3-C4-C5-N6 44°; C3-C4-C10-C11 -20°; C14-C15-C16-O17 124°   9.5

## C=CC[C@@]1(C#N)CC[C@@H](O)N[C@@H]1C(F)F

conformer  shape                                                                                                                                                       relative energy (kJ/mol)
1          C1-C2-C3-C4 -121°; C2-C3-C4-C5 -62°; C8-C9-O10-H26 176°; N11-C12-C13-F14 -76°; C3 on C4 equatorial; C5 on C4 axial; O10 on C9 axial; C13 on C12 equatorial  0.0
2          C1-C2-C3-C4 111°; C2-C3-C4-C5 179°; C8-C9-O10-H26 177°; N11-C12-C13-F14 169°; C3 on C4 equatorial; C5 on C4 axial; O10 on C9 axial; C13 on C12 equatorial   1.1
3          C1-C2-C3-C4 103°; C2-C3-C4-C5 -66°; C8-C9-O10-H26 176°; N11-C12-C13-F14 165°; C3 on C4 equatorial; C5 on C4 axial; O10 on C9 axial; C13 on C12 equatorial   3.1
4          C1-C2-C3-C4 -119°; C2-C3-C4-C5 -63°; C8-C9-O10-H26 173°; N11-C12-C13-F14 66°; C3 on C4 equatorial; C5 on C4 axial; O10 on C9 axial; C13 on C12 equatorial   3.4
5          C1-C2-C3-C4 112°; C2-C3-C4-C5 174°; C8-C9-O10-H26 173°; N11-C12-C13-F14 -53°; C3 on C4 equatorial; C5 on C4 axial; O10 on C9 axial; C13 on C12 equatorial   5.8